Enthalpies of isomers, computed (isolated molecules, 298.15 K)

**C13H12FNS (±0.7 kcal/mol)**

isomer,relative enthalpy (kcal/mol)
C=C[C@H](S/C=C\CF)c1ccc(C#N)cc1,22.0
C/N=C(\Cc1cccs1)c1ccc(F)cc1,1.4
C/N=C(\Cc1ccc(F)cc1)c1cccs1,0.1
N#C[C@H]1S[C@H](F)C[C@H]1/C=C/c1ccccc1,0.0

**C9H13NO2S (±0.2 kcal/mol)**

isomer,relative enthalpy (kcal/mol)
Nc1ccc(C[C@H](O)[C@H](O)S)cc1,0.0
Nc1ccc(C[C@H](O)[C@@H](O)S)cc1,0.4

**C7H14O3 (±0.2 kcal/mol)**

isomer,relative enthalpy (kcal/mol)
CC(C)(C)[C@H](O)[C@@H](O)C=O,0.0
CC(C)(C)[C@H](O)[C@H](O)C=O,2.2

**C4H5BrClNO (±0.4 kcal/mol)**

isomer,relative enthalpy (kcal/mol)
O=C1C[C@H](Cl)CN1Br,0.0
O=C1C[C@H](Br)CN1Cl,4.9

**C8H16N2O (±0.2 kcal/mol)**

isomer,relative enthalpy (kcal/mol)
C1C[C@H]2CNCOCC[C@@H]2N1,0.0
C1C[C@H]2CNCOCC[C@H]2N1,0.7

**C11H8F2N2 (±0.7 kcal/mol)**

isomer,relative enthalpy (kcal/mol)
N#Cc1ccc(/C=C/C=N/C(F)F)cc1,12.5
N#Cc1ccc([C@H](C#N)CC(F)F)cc1,0.0

**C6H10N3O2PS (±0.6 kcal/mol)**

isomer,relative enthalpy (kcal/mol)
C[P@](C/C=N\O)c1nsc(CO)n1,34.6
CP(C)c1nsc([C@H](O)/C=N/O)n1,32.7
C[P@](CS(N)(=O)=O)c1ccncn1,0.0

**C7H14ClNO2S (±0.2 kcal/mol)**

isomer,relative enthalpy (kcal/mol)
NS(=O)(=O)[C@H]1CCCCC[C@H]1Cl,0.0
NS(=O)(=O)[C@H]1CCCCC[C@@H]1Cl,0.8